## Computed heats of reaction (isolated molecules, 298.15 K, machine-learned potential, ±0.6 kcal/mol)

| reaction | ΔH (kcal/mol) | Gibbs energy of reaction (kcal/mol) |
| --- | --- | --- |
| O=C(S)Cc1ccc(F)cc1 + chlorine, ClCl ⇌ O=C(S)Cc1ccc(F)c(Cl)c1 + hydrogen chloride, Cl | -26.5 | -25.8 |
| O=C(S)Cc1ccc(F)cc1 + chlorine, ClCl ⇌ O=C(S)C(Cl)c1ccc(F)cc1 + hydrogen chloride, Cl | -25.1 | -24.4 |
| C#CCC(=O)SCCC + hydrogen, [H][H] ⇌ C=CCC(=O)SCCC | -42.6 | -33.8 |
| C#CCC(=O)SCCC + chlorine, ClCl ⇌ C#CCC(=O)SCCCCl + hydrogen chloride, Cl | -29.0 | -28.1 |
| C#CCC(=O)SCCOC + chlorine, ClCl ⇌ C#CCC(=O)SCC(Cl)OC + hydrogen chloride, Cl | -35.4 | -34.6 |
| C#CCC(=O)SCCOC + hydrogen peroxide, OO ⇌ C#CCC(=O)S(=O)CCOC + water, O | -44.4 | -42.0 |
| C#CCCC(=O)SC + methane, C ⇌ ethylacetylene, C#CCC + CSC(C)=O | 2.3 | 0.0 |
| C#CCCC(=O)SC + hydrogen peroxide, OO ⇌ C#CCCC(=O)S(C)=O + water, O | -41.0 | -39.1 |
| C#CCCC(=O)SCC(N)=O + hydrogen, [H][H] ⇌ C=CCCC(=O)SCC(N)=O | -40.5 | -31.8 |
| C#CCCC(=O)SCC(N)=O + methane, C ⇌ C#CCCC + NC(=O)CSC=O | 9.8 | 7.4 |
| C#CCCSC(=O)Cc1ccc(OC)cc1 + nitric acid, O[N+](=O)[O-] ⇌ C#CCCSC(=O)Cc1ccc(OC)cc1[N+](=O)[O-] + water, O | -29.3 | -27.3 |
| C#CCCSC(=O)Cc1ccc(OC)cc1 + chlorine, ClCl ⇌ C#CCCSC(=O)Cc1ccc(OC)c(Cl)c1 + hydrogen chloride, Cl | -27.7 | -27.2 |
| C#CCCSC(C)=O + methane, C ⇌ acetylene, C#C + CCCSC(C)=O | 6.4 | 6.4 |
| C#CCCSC(C)=O + chlorine, ClCl ⇌ C#CCCSC(=O)CCl + hydrogen chloride, Cl | -22.9 | -21.8 |
| C#CCSC(=O)CCC + hydrogen peroxide, OO ⇌ C#CCS(=O)C(=O)CCC + water, O | -42.4 | -41.0 |
| C#CCSC(=O)CCC + chlorine, ClCl ⇌ C#CC(Cl)SC(=O)CCC + hydrogen chloride, Cl | -24.0 | -23.3 |
| C#CCSC(=O)CS(C)(=O)=O + hydrogen, [H][H] ⇌ C=CCSC(=O)CS(C)(=O)=O | -43.1 | -33.8 |
| C#CCSC(=O)CS(C)(=O)=O + hydrogen peroxide, OO ⇌ C#CCS(=O)C(=O)CS(C)(=O)=O + water, O | -41.6 | -39.7 |
| C#CCSC(C)=O + chlorine, ClCl ⇌ C#CCSC(=O)CCl + hydrogen chloride, Cl | -22.6 | -21.8 |
| C#CCSC(C)=O + chlorine, ClCl ⇌ C#CC(Cl)SC(C)=O + hydrogen chloride, Cl | -23.9 | -23.2 |
| C=CCC(=O)SCC1CO1 + hydrogen peroxide, OO ⇌ C=CCC(=O)S(=O)CC1CO1 + water, O | -42.0 | -40.6 |
| C=CCC(=O)SCC1CO1 + methane, C ⇌ 1-butene, C=CCC + O=CSCC1CO1 | 9.8 | 7.5 |
| C=CCC(=O)SCCCl + water, O ⇌ C=CCC(=O)SCCO + hydrogen chloride, Cl | 5.1 | 5.8 |
| C=CCC(=O)SCCCl + water, O ⇌ O=C(CCCO)SCCCl | -9.6 | 2.1 |